# Bond strengths (calculated, isolated molecules, 298.15 K, ±2 kJ/mol)

## CC(=O)CC(C)(C)Cc1ccccc1

bond	radicals formed	bond dissociation enthalpy (kJ/mol)
C-C	methyl radical, [CH3] + CC(C)(C[C]=O)Cc1ccccc1	351.9
C-C	acetyl radical, C[C]=O + [CH2]C(C)(C)Cc1ccccc1	352.1
C-C	[CH2]C(C)=O + C[C](C)Cc1ccccc1	340.1
C-C	C[C](CC(C)=O)Cc1ccccc1 + methyl radical, [CH3]	358.4
C-C	C[C](C)CC(C)=O + benzyl radical, [CH2]c1ccccc1	312.6
C-C	[CH2]C(C)(C)CC(C)=O + phenyl radical, [c]1ccccc1	437.6
C-H	[CH2]C(=O)CC(C)(C)Cc1ccccc1 + hydrogen atom, [H]	403.9
C-H	CC(=O)[CH]C(C)(C)Cc1ccccc1 + hydrogen atom, [H]	387.0
C-H	[CH2]C(C)(CC(C)=O)Cc1ccccc1 + hydrogen atom, [H]	426.9
C-H	CC(=O)CC(C)(C)[CH]c1ccccc1 + hydrogen atom, [H]	385.2
C-H	CC(=O)CC(C)(C)Cc1[c]cccc1 + hydrogen atom, [H]	468.0
C-H	CC(=O)CC(C)(C)Cc1c[c]ccc1 + hydrogen atom, [H]	470.1
C-H	CC(=O)CC(C)(C)Cc1cc[c]cc1 + hydrogen atom, [H]	472.1

## CC(C)(O)CS(C)(=O)=O

bond	radicals formed	bond dissociation enthalpy (kJ/mol)
C-C	methyl radical, [CH3] + C[C](O)CS(C)(=O)=O	346.9
C-O	C[C](C)CS(C)(=O)=O + hydroxyl radical, [OH]	398.0
C-C	C[C](C)O + [CH2]S(C)(=O)=O	376.3
C-S	[CH2]C(C)(C)O + C[S](=O)=O	309.1
C-S	CC(C)(O)C[S](=O)=O + methyl radical, [CH3]	299.4
C-H	[CH2]C(C)(O)CS(C)(=O)=O + hydrogen atom, [H]	430.7
O-H	CC(C)([O])CS(C)(=O)=O + hydrogen atom, [H]	455.5
C-H	CC(C)(O)[CH]S(C)(=O)=O + hydrogen atom, [H]	419.4
C-H	[CH2]S(=O)(=O)CC(C)(C)O + hydrogen atom, [H]	438.4